Calculated conformers (gas phase, atoms numbered as in the SMILES, hydrogens last, from a machine-learned potential, ±0.004 eV)

COC(=O)[C@](O)(C#N)CC(C)(C)C

conformer	shape	relative energy (eV)
1	C1-O2-C3-O4 1°; O2-C3-C5-O6 -172°; C3-C5-O6-H17 -19°; C3-C5-C9-C10 -70°; C5-C9-C10-C11 -77°; hydrogen bond O6-H···O4 2.05 Å	0.000
2	C1-O2-C3-O4 2°; O2-C3-C5-O6 -176°; C3-C5-O6-H17 -12°; C3-C5-C9-C10 -168°; C5-C9-C10-C11 -47°; hydrogen bond O6-H···O4 2.01 Å	0.015
3	C1-O2-C3-O4 -1°; O2-C3-C5-O6 143°; C3-C5-O6-H17 32°; C3-C5-C9-C10 56°; C5-C9-C10-C11 170°; hydrogen bond O6-H···O4 2.14 Å	0.099

C[C@]1(Cl)COCC[C@H]1CCO

conformer	shape	relative energy (eV)
1	C7-C8-C9-C10 -60°; C8-C9-C10-O11 -57°; C9-C10-O11-H26 -176°; C1 on C2 equatorial; Cl3 on C2 axial; C9 on C8 equatorial	0.000
2	C7-C8-C9-C10 -64°; C8-C9-C10-O11 -57°; C9-C10-O11-H26 -68°; C1 on C2 equatorial; Cl3 on C2 axial; C9 on C8 equatorial	0.019
3	C7-C8-C9-C10 -63°; C8-C9-C10-O11 -173°; C9-C10-O11-H26 -61°; C1 on C2 equatorial; Cl3 on C2 axial; C9 on C8 equatorial	0.060
4	C7-C8-C9-C10 -63°; C8-C9-C10-O11 -172°; C9-C10-O11-H26 -175°; C1 on C2 equatorial; Cl3 on C2 axial; C9 on C8 equatorial	0.064
5	C7-C8-C9-C10 -64°; C8-C9-C10-O11 74°; C9-C10-O11-H26 61°; C1 on C2 equatorial; Cl3 on C2 axial; C9 on C8 equatorial	0.073

COCCOCc1ccccc1

conformer	shape	relative energy (eV)
1	C1-O2-C3-C4 176°; O2-C3-C4-O5 -72°; C3-C4-O5-C6 169°; C4-O5-C6-C7 -71°; O5-C6-C7-C8 153°	0.000
2	C1-O2-C3-C4 165°; O2-C3-C4-O5 -81°; C3-C4-O5-C6 68°; C4-O5-C6-C7 -93°; O5-C6-C7-C8 -30°	0.005
3	C1-O2-C3-C4 180°; O2-C3-C4-O5 -77°; C3-C4-O5-C6 80°; C4-O5-C6-C7 64°; O5-C6-C7-C8 -117°	0.008
4	C1-O2-C3-C4 177°; O2-C3-C4-O5 178°; C3-C4-O5-C6 177°; C4-O5-C6-C7 -70°; O5-C6-C7-C8 -49°	0.011
5	C1-O2-C3-C4 -175°; O2-C3-C4-O5 71°; C3-C4-O5-C6 -177°; C4-O5-C6-C7 -69°; O5-C6-C7-C8 -50°	0.017

FC(F)(F)[C@H]1CC[C@H](C2CC2)C1

conformer	shape	relative energy (eV)
1	F1-C2-C5-C6 -63°; C7-C8-C9-C10 88°	0.000
2	F1-C2-C5-C6 -59°; C7-C8-C9-C10 85°	0.054
3	F1-C2-C5-C6 -60°; C7-C8-C9-C10 -22°	0.069
4	F1-C2-C5-C6 -59°; C7-C8-C9-C10 -83°	0.074
5	F1-C2-C5-C6 -58°; C7-C8-C9-C10 -36°	0.104

CNC(=O)Oc1cncnc1B(O)OCS[C@H]1CCCNCO1

conformer	shape	relative energy (eV)
1	C1-N2-C3-O4 10°; N2-C3-O5-C6 176°; C3-O5-C6-C7 114°; N10-C11-B12-O13 -6°; C11-B12-O13-H30 0°; hydrogen bond O13-H···N10 2.22 Å	0.000
2	C1-N2-C3-O4 166°; N2-C3-O5-C6 170°; C3-O5-C6-C7 114°; N10-C11-B12-O13 0°; C11-B12-O13-H30 -2°; hydrogen bond O13-H···N10 2.16 Å	0.090
3	C1-N2-C3-O4 -4°; N2-C3-O5-C6 178°; C3-O5-C6-C7 129°; N10-C11-B12-O13 -40°; C11-B12-O13-H30 0°	0.172
4	C1-N2-C3-O4 -176°; N2-C3-O5-C6 -179°; C3-O5-C6-C7 -136°; N10-C11-B12-O13 -129°; C11-B12-O13-H30 174°	0.284
5	C1-N2-C3-O4 -5°; N2-C3-O5-C6 -170°; C3-O5-C6-C7 -56°; N10-C11-B12-O13 38°; C11-B12-O13-H30 -6°	0.339

C[S@](=O)C[C@@H](O)c1ccco1

conformer	shape	relative energy (eV)
1	C1-S2-C4-C5 166°; S2-C4-C5-O6 -69°; C4-C5-O6-H18 46°; C4-C5-C7-C8 -124°; hydrogen bond O6-H···O3 1.91 Å	0.000
2	C1-S2-C4-C5 77°; S2-C4-C5-O6 70°; C4-C5-O6-H18 -58°; C4-C5-C7-C8 -112°; hydrogen bond O6-H···O3 1.91 Å	0.006
3	C1-S2-C4-C5 164°; S2-C4-C5-O6 -67°; C4-C5-O6-H18 47°; C4-C5-C7-C8 108°; hydrogen bond O6-H···O3 1.94 Å	0.101
4	C1-S2-C4-C5 138°; S2-C4-C5-O6 52°; C4-C5-O6-H18 -79°; C4-C5-C7-C8 -120°; hydrogen bond O6-H···O3 2.19 Å	0.125
5	C1-S2-C4-C5 168°; S2-C4-C5-O6 67°; C4-C5-O6-H18 -167°; C4-C5-C7-C8 -105°	0.137